Conformers (calculated, gas phase, atoms numbered as in the SMILES, hydrogens last, from a machine-learned potential, ±0.4 kJ/mol)

CO[C@@H]1NC(=O)[C@H]1NC(C)=O

{"conformer": "1", "shape": "C1-O2-C3-N4 -174°; C5-C7-N8-C9 180°; C7-N8-C9-C10 173°", "delta_e_kj_per_mol": 0.0}
{"conformer": "2", "shape": "C1-O2-C3-N4 -174°; C5-C7-N8-C9 -178°; C7-N8-C9-C10 176°", "delta_e_kj_per_mol": 0.2}
{"conformer": "3", "shape": "C1-O2-C3-N4 -76°; C5-C7-N8-C9 45°; C7-N8-C9-C10 -171°", "delta_e_kj_per_mol": 4.5}
{"conformer": "4", "shape": "C1-O2-C3-N4 -177°; C5-C7-N8-C9 45°; C7-N8-C9-C10 -170°", "delta_e_kj_per_mol": 8.1}
{"conformer": "5", "shape": "C1-O2-C3-N4 65°; C5-C7-N8-C9 -160°; C7-N8-C9-C10 174°", "delta_e_kj_per_mol": 9.0}

N[C@@H]1CCN[C@@H](/C=N\O)C[C@@H]1OCO[C@@H]1CCNC[C@@H]1C(F)(F)F

{"conformer": "1", "shape": "H25-N1-C2-C3 58°; N5-C6-C7-N8 -163°; C7-N8-O9-H35 176°; C10-C11-O12-C13 83°; C11-O12-C13-O14 71°; O14 on C15 axial; C21 on C20 equatorial", "delta_e_kj_per_mol": 0.0}
{"conformer": "2", "shape": "H25-N1-C2-C3 180°; N5-C6-C7-N8 -155°; C7-N8-O9-H35 176°; C10-C11-O12-C13 79°; C11-O12-C13-O14 -87°; O14 on C15 axial; C21 on C20 equatorial", "delta_e_kj_per_mol": 3.6}
{"conformer": "3", "shape": "H25-N1-C2-C3 -162°; N5-C6-C7-N8 -159°; C7-N8-O9-H35 179°; C10-C11-O12-C13 -39°; C11-O12-C13-O14 -161°; O14 on C15 axial; C21 on C20 equatorial", "delta_e_kj_per_mol": 22.7}